Bond lengths and angles (computed, gas phase, atoms numbered as in the SMILES, hydrogens last):

O=[N+]([O-])c1ccc(/C=C\C=C\Cl)cc1:

bond: length (Å)
O1=N2: 1.222
N2-O3: 1.222
N2-C4: 1.467
C4:C5: 1.387
C5:C6: 1.386
C6:C7: 1.400
C7-C8: 1.469
C8=C9: 1.347
C9-C10: 1.450
C10=C11: 1.337
C11-Cl12: 1.718
C7:C13: 1.400
C13:C14: 1.388
C14:C4: 1.386

angle: value (degrees)
O1-N2-O3: 124.8
O1-N2-C4: 117.6
O3-N2-C4: 117.6
N2-C4-C5: 118.8
N2-C4-C14: 119.0
C5-C4-C14: 122.2
C4-C5-C6: 118.4
C5-C6-C7: 121.1
C6-C7-C8: 119.0
C6-C7-C13: 118.6
C8-C7-C13: 122.3
C7-C8-C9: 127.1
C8-C9-C10: 126.6
C9-C10-C11: 121.0

CCC[C@H](C=O)c1ccco1:

bond: length (Å)
C1-C2: 1.522
C2-C3: 1.521
C3-C4: 1.525
C4-C5: 1.520
C5=O6: 1.204
C4-C7: 1.489
C7:C8: 1.357
C8:C9: 1.433
C9:C10: 1.354
C10:O11: 1.361
O11:C7: 1.365

angle: value (degrees)
C1-C2-C3: 111.9
C2-C3-C4: 112.9
C3-C4-C5: 112.2
C3-C4-C7: 113.6
C5-C4-C7: 109.0
C4-C5-O6: 124.3
C4-C7-C8: 134.0
C4-C7-O11: 116.0
C8-C7-O11: 110.0
C7-C8-C9: 106.5
C8-C9-C10: 106.0
C9-C10-O11: 110.6
C10-O11-C7: 106.9

NC(=O)n1ccnc1OC(=O)c1ccccc1:

bond: length (Å)
N1-C2: 1.352
C2=O3: 1.206
C2-N4: 1.421
N4:C5: 1.389
C5:C6: 1.357
C6:N7: 1.388
N7:C8: 1.289
C8-O9: 1.364
O9-C10: 1.389
C10=O11: 1.194
C10-C12: 1.478
C12:C13: 1.395
C13:C14: 1.387
C14:C15: 1.393
C15:C16: 1.391
C16:C17: 1.389
C8:N4: 1.374
C17:C12: 1.395

angle: value (degrees)
N1-C2-O3: 124.9
N1-C2-N4: 115.2
O3-C2-N4: 120.0
C2-N4-C5: 122.3
C2-N4-C8: 132.5
C5-N4-C8: 105.1
N4-C5-C6: 105.8
C5-C6-N7: 110.9
C6-N7-C8: 104.4
N7-C8-O9: 124.5
N7-C8-N4: 113.7
O9-C8-N4: 121.7
C8-O9-C10: 114.7
O9-C10-O11: 122.2

CCc1cc2cccc(C#N)c2[nH]1:

bond: length (Å)
C1-C2: 1.528
C2-C3: 1.490
C3:C4: 1.368
C4:C5: 1.434
C5:C6: 1.398
C6:C7: 1.388
C7:C8: 1.399
C8:C9: 1.392
C9-C10: 1.429
C10#N11: 1.159
C9:C12: 1.398
C12:N13: 1.366
N13:C3: 1.383
C12:C5: 1.411

angle: value (degrees)
C1-C2-C3: 112.9
C2-C3-C4: 130.5
C2-C3-N13: 120.7
C4-C3-N13: 108.8
C3-C4-C5: 107.5
C4-C5-C6: 134.9
C4-C5-C12: 106.3
C6-C5-C12: 118.8
C5-C6-C7: 119.3
C6-C7-C8: 121.4
C7-C8-C9: 120.5
C8-C9-C10: 122.7
C8-C9-C12: 118.0
C10-C9-C12: 119.3

COC(=O)C[C@]1(CO)CCCCS1:

bond: length (Å)
C1-O2: 1.434
O2-C3: 1.334
C3=O4: 1.212
C3-C5: 1.502
C5-C6: 1.539
C6-C7: 1.539
C7-O8: 1.411
C6-C9: 1.532
C9-C10: 1.526
C10-C11: 1.525
C11-C12: 1.521
C12-S13: 1.809
S13-C6: 1.823

angle: value (degrees)
C1-O2-C3: 114.6
O2-C3-O4: 123.1
O2-C3-C5: 112.5
O4-C3-C5: 124.4
C3-C5-C6: 113.2
C5-C6-C7: 111.4
C5-C6-C9: 109.5
C5-C6-S13: 111.3
C7-C6-C9: 109.7
C7-C6-S13: 104.2
C9-C6-S13: 110.7
C6-C7-O8: 112.5
C6-C9-C10: 115.2
C9-C10-C11: 112.5

CO[C@](O)(CCCO)CC(=O)O:

bond: length (Å)
C1-O2: 1.425
O2-C3: 1.431
C3-O4: 1.397
C3-C5: 1.535
C5-C6: 1.528
C6-C7: 1.518
C7-O8: 1.425
C3-C9: 1.532
C9-C10: 1.506
C10=O11: 1.204
C10-O12: 1.345

angle: value (degrees)
C1-O2-C3: 115.9
O2-C3-O4: 110.7
O2-C3-C5: 105.6
O2-C3-C9: 109.7
O4-C3-C5: 113.6
O4-C3-C9: 106.0
C5-C3-C9: 111.3
C3-C5-C6: 116.6
C5-C6-C7: 116.0
C6-C7-O8: 112.4
C3-C9-C10: 111.6
C9-C10-O11: 125.6
C9-C10-O12: 111.9
O11-C10-O12: 122.5